Calculated isomers (isolated molecules, 298.15 K)

C15H17ClN4O3 (±4 kJ/mol):

isomer: enthalpy above the lowest of these (kJ/mol)
- N#C[C@H]1CC[C@H](/C=N/c2cncc(OCNC(=O)O)c2Cl)CC1: 0.0
- CCOC(=O)c1nocc1[C@@](C)(CC)[C@H](Cl)C#Cn1cncn1: 358.5

C16H23N5O2 (±1.4 kJ/mol):

- CC(C)N1C[C@@H]([C@H](O)c2cccnc2)N[C@H]1N(C)c1ncco1: 0.0
- CC(C)N1C[C@@H]([C@@H](O)c2cccnc2)N[C@H]1N(C)c1ncco1: 4.1
- CC(C)N1C[C@@H]([C@H](O)c2cccnc2)N[C@@H]1N(C)c1ncco1: 8.7
- CC(C)N1C[C@@H]([C@@H](O)c2cccnc2)N[C@@H]1N(C)c1ncco1: 14.2